Electron affinities of radicals, computed (isolated molecules, 298.15 K, machine-learned potential, ±2 kJ/mol)

radical,anion,electron affinity (kJ/mol)
[NH]S(=O)(=O)c1nncs1,[NH-]S(=O)(=O)c1nncs1,382.3